## Enthalpies of isomers (computed, gas phase, 298.15 K)

### C9H9N3O2S (±3 kJ/mol)

isomer                                relative enthalpy (kJ/mol)
NCN(C(=O)c1ccno1)c1ccsc1              0
Cc1cc2nc(SC/C=N/O)oc2cn1              15
CCOc1cccc(Sc2nnno2)c1                 89
C=CNC(=S)Nc1ccc([N+](=O)[O-])cc1      129
OC#C[C@@H]1c2[nH]cnc2CS[C@@H]1/C=N/O  201

### C9H16N2 (±0.9 kJ/mol)

isomer                                 relative enthalpy (kJ/mol)
C1C[C@@H]2[C@@H]3CC[C@@H]3NC[C@@H]2N1  0
C1C[C@@H]2[C@@H]3CC[C@@H]3NC[C@H]2N1   13
C1C[C@@H]2[C@@H]3CC[C@H]3NC[C@@H]2N1   34
C1C[C@@H]2[C@@H]3CC[C@H]3NC[C@H]2N1    80

### C16H18O (±3 kJ/mol)

isomer                          relative enthalpy (kJ/mol)
Cc1ccc([C@@H](CO)Cc2ccccc2)cc1  0
COc1ccc(CCc2ccc(C)cc2)cc1       29
c1ccc(CCCCOc2ccccc2)cc1         37
Cc1ccc(COCCc2ccccc2)cc1         37
c1ccc(CCOCCc2ccccc2)cc1         44